Proton affinities, computed (gas phase, 298.15 K, ±1.9 kJ/mol)

CC(=O)CCC=N

ion formed        atom  proton affinity (kJ/mol)
CC(=O)CCC=[NH2+]  N     943.0

CC(=O)NCC(=N)N(C)C

ion formed               atom  proton affinity (kJ/mol)
CC(=O)NCC(=[NH2+])N(C)C  N     1016.3

CC(=O)NCC(=N)O

ion formed           atom  proton affinity (kJ/mol)
CC(=O)NCC(=[NH2+])O  N     964.9
CC(=[OH+])NCC(=N)O   O     876.3

CC(=O)NCC(=N)[SiH3]

ion formed                atom  proton affinity (kJ/mol)
CC(=O)NCC(=[NH2+])[SiH3]  N     948.8
CC(=[OH+])NCC(=N)[SiH3]   O     918.2

CC(=O)NCC=N

ion formed        atom  proton affinity (kJ/mol)
CC(=O)NCC=[NH2+]  N     929.4
CC(=[OH+])NCC=N   O     910.2

CC(=O)OC(=N)C[SiH3]

ion formed                atom  proton affinity (kJ/mol)
CC(=O)OC(=[NH2+])C[SiH3]  N     946.7

CC(=O)OCC(=N)O

ion formed           atom  proton affinity (kJ/mol)
CC(=O)OCC(=[NH2+])O  N     932.0
CC(=[OH+])OCC(=N)O   O     823.4

CC(=O)OCC(=N)c1ccc(Cl)cc1

ion formed                      atom  proton affinity (kJ/mol)
CC(=O)OCC(=[NH2+])c1ccc(Cl)cc1  N     944.9